## Electron affinities of radicals, computed (gas phase, 298.15 K, machine-learned potential, ±0.018 eV)

radical: anion; electron affinity (eV)
[NH]CC1CCCC(F)N1: [NH-]CC1CCCC(F)N1; 1.102
[NH]S(=O)(=O)CCl: [NH-]S(=O)(=O)CCl; 3.645
NS(=O)(=O)[CH]Cl: NS(=O)(=O)[CH-]Cl; 2.338